Bond dissociation enthalpy by substituent, calculated (isolated molecules, 298.15 K, ±0.02 eV)

substituent	molecule	product	bond dissociation enthalpy (eV)
methylthio	COP(=O)(CCCSC)OC	COP(=O)([CH]CCSC)OC + [H]	4.213
isopropyl	COP(=O)(CCCC(C)C)OC	COP(=O)([CH]CCC(C)C)OC + [H]	4.237
formyl	COP(=O)(CCCC=O)OC	COP(=O)([CH]CCC=O)OC + [H]	4.261
methylsulfonyl	COP(=O)(CCCS(C)(=O)=O)OC	COP(=O)([CH]CCS(C)(=O)=O)OC + [H]	4.288
vinyl	C=CCCCP(=O)(OC)OC	C=CCC[CH]P(=O)(OC)OC + [H]	4.292
cyclopropyl	COP(=O)(CCCC1CC1)OC	COP(=O)([CH]CCC1CC1)OC + [H]	4.298
H	CCCP(=O)(OC)OC	CC[CH]P(=O)(OC)OC + [H]	4.301
methoxy	COCCCP(=O)(OC)OC	COCC[CH]P(=O)(OC)OC + [H]	4.305